Distorted molecules: calculated positions (nm), relaxed positions (nm), forces (kJ/mol/nm, ±9) and work on the way back, half of force times distance (kJ/mol); atoms in the order of the SMILES, hydrogens last

CC(C)(C)C[C@@H](Br)S(C)(=O)=O

atom x y z x0 y0 z0 Fx Fy Fz work
C1 -0.0925 -0.1697 -0.0868 -0.0917 -0.1675 -0.0869 1490 2189 566 3.0
C2 -0.1191 -0.0861 0.0410 -0.1170 -0.0867 0.0402 300 -553 -201 0.6
C3 -0.1523 -0.1837 0.1550 -0.1521 -0.1830 0.1535 -717 994 -465 0.6
C4 -0.2364 0.0084 0.0198 -0.2337 0.0092 0.0183 635 397 -522 1.4
C5 0.0105 -0.0126 0.0800 0.0109 -0.0127 0.0823 -403 -159 851 0.9
C6 0.0557 0.0948 -0.0134 0.0576 0.0958 -0.0144 -17 1107 -677 0.9
Br7 -0.0022 0.2776 0.0368 -0.0025 0.2731 0.0368 68 -574 -133 1.3
S8 0.2338 0.0935 -0.0279 0.2372 0.0913 -0.0242 2175 -1118 2250 9.1
C9 0.2840 0.2239 -0.1362 0.2806 0.2217 -0.1348 -633 -311 -143 1.3
O10 0.2643 -0.0362 -0.0883 0.2668 -0.0332 -0.0892 -401 1408 292 1.5
O11 0.2918 0.1241 0.1042 0.2921 0.1197 0.1048 -966 -446 -1887 0.3
H12 -0.0701 -0.1070 -0.1745 -0.0681 -0.1038 -0.1723 121 -57 318 0.4
H13 -0.1750 -0.2236 -0.1133 -0.1807 -0.2250 -0.1129 -2277 -1509 -523 7.4
H14 -0.0105 -0.2366 -0.0706 -0.0088 -0.2369 -0.0732 501 -340 30 0.4
H15 -0.2390 -0.2419 0.1271 -0.2407 -0.2412 0.1281 -317 -110 21 0.2
H16 -0.1736 -0.1304 0.2476 -0.1725 -0.1288 0.2459 -5 -1 19 0.0
H17 -0.0733 -0.2513 0.1708 -0.0702 -0.2526 0.1724 1077 -799 281 2.4
H18 -0.3254 -0.0469 -0.0050 -0.3239 -0.0472 -0.0055 -349 -265 -131 -0.2
H19 -0.2571 0.0679 0.1079 -0.2532 0.0688 0.1076 20 149 197 0.1
H20 -0.2141 0.0767 -0.0638 -0.2150 0.0780 -0.0642 -233 -123 283 0.0
H21 0.0909 -0.0844 0.0898 0.0908 -0.0870 0.0909 170 -373 -165 0.4
H22 0.0010 0.0287 0.1802 -0.0016 0.0320 0.1809 -109 182 46 0.5
H23 0.0212 0.0791 -0.1148 0.0222 0.0800 -0.1159 -209 82 -137 0.0
H24 0.2613 0.3182 -0.0863 0.2595 0.3176 -0.0887 150 -125 -256 0.2
H25 0.2259 0.2081 -0.2272 0.2264 0.2091 -0.2281 170 339 -86 0.3
H26 0.3906 0.2086 -0.1554 0.3874 0.2094 -0.1514 -242 15 173 0.7

Sum of the work: 33.6 kJ/mol. Energy above the relaxed shape: 33.1 kJ/mol

CC#CC[C@@H](CN)C(=O)O

atom x y z x0 y0 z0 Fx Fy Fz work
C1 0.1756 0.0563 -0.3424 0.1754 0.0569 -0.3454 -2043 512 -954 1.8
C2 0.1344 0.0737 -0.2038 0.1360 0.0764 -0.2061 -55 400 788 -0.4
C3 0.1035 0.0980 -0.0887 0.1052 0.0947 -0.0909 282 -1030 -1981 4.1
C4 0.0635 0.1130 0.0471 0.0665 0.1159 0.0486 1629 -346 2203 3.6
C5 -0.0562 0.0344 0.0948 -0.0563 0.0338 0.0878 -2861 -21 -3728 13.2
C6 -0.0331 -0.1157 0.0825 -0.0287 -0.1162 0.0794 1631 -205 -217 4.0
N7 -0.1646 -0.1912 0.0973 -0.1541 -0.1918 0.0940 2499 -518 262 12.8
C8 -0.1102 0.0769 0.2280 -0.1056 0.0765 0.2262 22 -2625 -944 1.4
O9 -0.0667 0.1707 0.2810 -0.0678 0.1767 0.2809 908 3351 1946 9.5
O10 -0.1954 -0.0067 0.2873 -0.1959 -0.0043 0.2825 -264 390 81 0.3
H11 0.1075 -0.0163 -0.3952 0.1048 -0.0079 -0.3972 371 1034 364 3.5
H12 0.2687 0.0130 -0.3531 0.2740 0.0113 -0.3515 2042 -894 217 6.3
H13 0.1837 0.1535 -0.3968 0.1788 0.1521 -0.3980 -490 -719 365 1.5
H14 0.0522 0.2161 0.0649 0.0455 0.2212 0.0662 -600 1288 391 5.5
H15 0.1511 0.0899 0.1160 0.1497 0.0901 0.1145 -769 -22 -740 1.1
H16 -0.1448 0.0618 0.0103 -0.1371 0.0570 0.0175 1855 -699 2068 16.3
H17 0.0215 -0.1343 -0.0178 0.0228 -0.1371 -0.0145 -1051 118 1398 1.5
H18 0.0477 -0.1405 0.1625 0.0377 -0.1453 0.1610 -1673 -133 -976 9.4
H19 -0.1347 -0.2892 0.1076 -0.1355 -0.2897 0.1110 -454 423 296 0.6
H20 -0.2027 -0.1908 0.0054 -0.2084 -0.1862 0.0088 -663 226 -706 1.2
H21 -0.2090 -0.0811 0.2262 -0.2070 -0.0836 0.2250 -316 -533 -135 0.4

Sum of the work: 97.6 kJ/mol. Energy above the relaxed shape: 103.4 kJ/mol

C#CC/C=C\C=C\C

atom x y z x0 y0 z0 Fx Fy Fz work
C1 -0.3904 0.0972 -0.0400 -0.3984 0.0983 -0.0395 -7651 7183 193 34.6
C2 -0.3132 0.0147 -0.0460 -0.3091 0.0174 -0.0400 7554 -6206 -468 5.7
C3 -0.1940 -0.0749 -0.0490 -0.1995 -0.0798 -0.0425 -1994 -1899 2836 19.4
C4 -0.0854 -0.0396 -0.1391 -0.0938 -0.0420 -0.1427 -5208 -777 -4212 30.4
C5 0.0365 -0.0185 -0.1145 0.0341 -0.0127 -0.1153 4912 1765 995 -1.2
C6 0.0965 -0.0115 0.0203 0.0965 -0.0093 0.0159 1137 533 -2484 6.1
C7 0.2241 0.0260 0.0362 0.2255 0.0218 0.0343 -147 -944 -941 2.8
C8 0.2896 0.0225 0.1667 0.2928 0.0276 0.1674 885 1971 503 6.6
H9 -0.4744 0.1685 -0.0425 -0.4771 0.1694 -0.0386 1141 -850 139 -1.7
H10 -0.2387 -0.1772 -0.0686 -0.2406 -0.1775 -0.0683 741 836 -287 -0.9
H11 -0.1598 -0.0906 0.0596 -0.1575 -0.0888 0.0575 -320 540 -1413 1.6
H12 -0.1202 -0.0355 -0.2504 -0.1269 -0.0378 -0.2457 638 19 1937 2.4
H13 0.0981 0.0152 -0.2008 0.0988 0.0124 -0.1986 -114 -500 859 1.6
H14 0.0379 -0.0344 0.1024 0.0359 -0.0318 0.1029 -1008 -387 1459 0.9
H15 0.2858 0.0398 -0.0546 0.2861 0.0447 -0.0528 -353 180 605 0.9
H16 0.3364 0.1207 0.1880 0.3335 0.1270 0.1862 -303 -176 -39 -0.1
H17 0.2216 0.0044 0.2477 0.2234 0.0035 0.2476 -291 -363 306 -0.1
H18 0.3748 -0.0413 0.1698 0.3765 -0.0423 0.1722 384 -924 12 0.8

Sum of the work: 109.8 kJ/mol. Energy above the relaxed shape: 108.5 kJ/mol